Reaction thermochemistry (calculated, gas phase, 298.15 K, ±3 kJ/mol):

| reaction | ΔH (kJ/mol) | ΔG (kJ/mol) |
| --- | --- | --- |
| COC(=O)c1cccc(C(C)(C)C)n1 + chlorine, ClCl ⇌ COC(=O)c1nc(C(C)(C)C)ccc1Cl + hydrogen chloride, Cl | -100 | -99 |
| COC(=O)c1cccc(C(C)(C)C)n1 + nitric acid, O[N+](=O)[O-] ⇌ COC(=O)c1ccc([N+](=O)[O-])c(C(C)(C)C)n1 + water, O | -90 | -84 |
| COC(=O)c1cccc(C(C)(C)C)n1 + nitric acid, O[N+](=O)[O-] ⇌ COC(=O)c1nc(C(C)(C)C)ccc1[N+](=O)[O-] + water, O | -97 | -91 |
| C=CC1=CCCS1(=O)=O + chlorine, ClCl ⇌ C=CC1=CC(Cl)CS1(=O)=O + hydrogen chloride, Cl | -114 | -112 |
| C=CC1=CCCS1(=O)=O + hydrogen bromide, Br ⇌ C=CC1C(Br)CCS1(=O)=O | -51 | -5 |
| C=CC1=CCCS1(=O)=O + chlorine, ClCl ⇌ C=CC1=CCC(Cl)S1(=O)=O + hydrogen chloride, Cl | -102 | -99 |
| C=CC1=CCCS1(=O)=O + hydrogen chloride, Cl ⇌ C=CC1(Cl)CCCS1(=O)=O | -35 | 12 |
| Cc1ccc(Br)nc1N + hydrogen chloride, Cl ⇌ Cc1ccc(Cl)nc1N + hydrogen bromide, Br | 3 | 3 |
| Cc1ccc(Br)nc1N + chlorine, ClCl ⇌ Nc1nc(Br)ccc1CCl + hydrogen chloride, Cl | -117 | -114 |
| Cc1ccc(Br)nc1N + chlorine, ClCl ⇌ Cc1c(Cl)cc(Br)nc1N + hydrogen chloride, Cl | -121 | -119 |
| Cc1ccc(Br)nc1N + nitric acid, O[N+](=O)[O-] ⇌ Cc1c([N+](=O)[O-])cc(Br)nc1N + water, O | -105 | -100 |
| CCc1nc(CO)ns1 + methane, C ⇌ CCc1nc(C)ns1 + methanol, CO | 19 | 11 |
| CCc1nc(CO)ns1 + chlorine, ClCl ⇌ OCc1nsc(CCCl)n1 + hydrogen chloride, Cl | -116 | -112 |
| CCc1nc(CO)ns1 + chlorine, ClCl ⇌ CC(Cl)c1nc(CO)ns1 + hydrogen chloride, Cl | -119 | -115 |
| CCc1nc(CO)ns1 ⇌ CCc1nc(C=O)ns1 + hydrogen, [H][H] | 88 | 53 |
| CC(=O)NC1C=C1C1CCC1 + hydrogen bromide, Br ⇌ CC(=O)NC1C(Br)C1C1CCC1 | -139 | -92 |
| CC(=O)NC1C=C1C1CCC1 + bromine, BrBr ⇌ CC(=O)NC1C(Br)C1(Br)C1CCC1 | -184 | -134 |
| CC(=O)NC1C=C1C1CCC1 + methane, C ⇌ ethane, CC + O=CNC1C=C1C1CCC1 | 37 | 35 |
| CC(=O)NC1C=C1C1CCC1 + chlorine, ClCl ⇌ CC(=O)NC1C=C1C1CC(Cl)C1 + hydrogen chloride, Cl | -133 | -130 |
| CC(C#N)c1ccco1 + nitric acid, O[N+](=O)[O-] ⇌ CC(C#N)c1cc([N+](=O)[O-])co1 + water, O | -112 | -106 |
| CC(C#N)c1ccco1 + chlorine, ClCl ⇌ N#CC(CCl)c1ccco1 + hydrogen chloride, Cl | -112 | -110 |
| CC(C#N)c1ccco1 + chlorine, ClCl ⇌ CC(Cl)(C#N)c1ccco1 + hydrogen chloride, Cl | -107 | -103 |
| CC(C#N)c1ccco1 + nitric acid, O[N+](=O)[O-] ⇌ CC(C#N)c1occc1[N+](=O)[O-] + water, O | -113 | -106 |